**Electron affinities of radicals (computed, gas phase, 298.15 K, ±0.5 kcal/mol)**

| radical | anion | electron affinity (kcal/mol) |
| --- | --- | --- |
| CP(C)c1ccc(OCCO)nc1N[NH] | CP(C)c1ccc(OCCO)nc1N[NH-] | 24.5 |
| [NH]Cc1csc(F)n1 | [NH-]Cc1csc(F)n1 | 25.2 |
| Nc1csc2c1[N]CCC2 | Nc1csc2c1[N-]CCC2 | 29.6 |
| [NH]c1csc2c1NCCC2 | [NH-]c1csc2c1NCCC2 | 31.8 |
| CC(C)C1[CH]C(=O)OC1 | CC(C)C1[CH-]C(=O)OC1 | 42.5 |
| CP(C)c1ccc(OCCO)nc1[N]N | CP(C)c1ccc(OCCO)nc1[N-]N | 47.7 |
| CP(C)c1ccc(OCC[O])nc1NN | CP(C)c1ccc(OCC[O-])nc1NN | 50.1 |